**Enthalpies of isomers, computed (isolated molecules, 298.15 K)**

**C17H24N2O3S (±0.3 kcal/mol)**

isomer,enthalpy above the lowest of these (kcal/mol)
O=C(c1ccc([C@@H](O)[C@@H]2CCCNC2)cc1S)[C@H]1NCCCO1,0.0
O=C(c1ccc([C@@H](O)[C@H]2CCCNC2)cc1S)[C@H]1NCCCO1,1.5
O=C(c1ccc([C@@H](O)[C@H]2CCCNC2)cc1S)[C@@H]1NCCCO1,2.0
O=C(c1ccc([C@@H](O)[C@@H]2CCCNC2)cc1S)[C@@H]1NCCCO1,5.0

**C17H18O (±0.8 kcal/mol)**

isomer,enthalpy above the lowest of these (kcal/mol)
CC(=O)c1cccc(CCCc2ccccc2)c1,0.0
OCC/C=C/c1cccc(Cc2ccccc2)c1,17.7
OCc1cccc(/C=C\CCc2ccccc2)c1,18.8
COc1cccc(/C=C/CCc2ccccc2)c1,25.4
COC/C=C\c1cccc(Cc2ccccc2)c1,28.9
COCc1cccc(/C=C/Cc2ccccc2)c1,29.2